Electron affinities of radicals, calculated (isolated molecules, 298.15 K, ±0.4 kcal/mol)

radical: anion | electron affinity (kcal/mol)
- O=C=CC=C[S]: O=C=CC=C[S-] | 50.9